**Computed bonds broken and formed (gas phase, 298.15 K, bond dissociation enthalpies in kJ/mol, ±2 kJ/mol)**

CC(=O)OCC=CCC1CC1 + hydrogen fluoride, F → FC=CCC1CC1 + methyl acetate, COC(C)=O
Broken: C-C in CC(=O)OCC=CCC1CC1 419.9, F-H in hydrogen fluoride, F 570.3
Formed: C-F in FC=CCC1CC1 519.4, C-H in methyl acetate, COC(C)=O 415.7
ΔH = 990.2 - 935.1 = 55.1 kJ/mol

CC(=O)OCC=CCC=O + hydrogen bromide, Br → CC(=O)OCC=CCBr + formaldehyde, C=O
Broken: C-C in CC(=O)OCC=CCC=O 286.4, Br-H in hydrogen bromide, Br 364.7
Formed: C-Br in CC(=O)OCC=CCBr 234.7, C-H in formaldehyde, C=O 368.5
ΔH = 651.1 - 603.2 = 47.9 kJ/mol